Calculated vibrations (isolated molecules, harmonic)

CC(=O)CNC(=O)OCCO, C6H11NO4:

Vibrational wavenumbers, cm⁻¹: 6, 19, 51, 80, 94, 96, 149, 183, 249, 285, 332, 372, 461, 473, 525, 542, 587, 608, 719, 796, 819, 868, 871, 952, 965, 1023, 1094, 1097, 1115, 1136, 1197, 1228, 1258, 1260, 1271, 1316, 1380, 1397, 1407, 1419, 1473, 1479, 1484, 1486, 1501, 1507, 1562, 1754, 1782, 3002, 3032, 3050, 3062, 3073, 3086, 3120, 3142, 3170, 3626, 3714
Zero-point energy: 471.4 kJ/mol
Entropy at 298.15 K (vibrations below 60 cm^-1 counted as 60): 470.0 J/(mol K)
Rotational constants (GHz): 3.206, 0.427, 0.393

CC(=O)CNC(=O)OCc1ccccc1, C11H13NO3:

Vibrational wavenumbers, cm⁻¹: 9, 22, 47, 53, 76, 94, 108, 134, 163, 223, 277, 289, 351, 394, 411, 457, 476, 500, 539, 601, 622, 629, 710, 712, 769, 791, 838, 842, 862, 864, 939, 960, 990, 991, 1005, 1008, 1020, 1050, 1083, 1092, 1110, 1174, 1194, 1200, 1221, 1246, 1258, 1259, 1291, 1340, 1368, 1381, 1401, 1415, 1474, 1487, 1490, 1494, 1500, 1534, 1551, 1635, 1655, 1770, 1785, 3024, 3048, 3053, 3088, 3121, 3148, 3168, 3173, 3183, 3193, 3202, 3209, 3631
Zero-point energy: 595.0 kJ/mol
Entropy at 298.15 K (vibrations below 60 cm^-1 counted as 60): 518.5 J/(mol K)
Rotational constants (GHz): 1.287, 0.242, 0.238

CC(=O)COC(=O)NCC(N)=O, C6H10N2O4:

Vibrational wavenumbers, cm⁻¹: 41, 47, 66, 77, 94, 98, 136, 228, 277, 304, 336, 345, 440, 453, 460, 479, 529, 555, 604, 651, 677, 706, 792, 832, 864, 868, 922, 980, 1053, 1096, 1106, 1109, 1189, 1224, 1263, 1301, 1306, 1368, 1393, 1395, 1411, 1458, 1462, 1474, 1486, 1567, 1644, 1766, 1787, 1806, 3047, 3067, 3094, 3117, 3126, 3150, 3169, 3568, 3651, 3704
Zero-point energy: 455.9 kJ/mol
Entropy at 298.15 K (vibrations below 60 cm^-1 counted as 60): 476.3 J/(mol K)
Rotational constants (GHz): 1.817, 0.544, 0.463

CC(=O)COC(=O)NCF, C5H8FNO3:

Vibrational wavenumbers, cm⁻¹: 38, 47, 73, 93, 114, 124, 238, 281, 340, 369, 448, 460, 496, 576, 653, 701, 787, 831, 867, 934, 977, 1017, 1097, 1103, 1156, 1204, 1229, 1278, 1307, 1326, 1391, 1411, 1440, 1463, 1475, 1487, 1510, 1565, 1800, 1818, 3044, 3070, 3105, 3115, 3126, 3168, 3178, 3664
Zero-point energy: 364.8 kJ/mol
Entropy at 298.15 K (vibrations below 60 cm^-1 counted as 60): 435.1 J/(mol K)
Rotational constants (GHz): 3.805, 0.594, 0.590